## Conformers of C#CC[C@@H]1CC[C@H](c2cccs2)CC1 (calculated, gas phase, atoms numbered as in the SMILES, hydrogens last, machine-learned potential, ±0.1 kcal/mol)

conformer: shape, relative energy (kcal/mol)
1: C2-C3-C4-C5 -61°; C6-C7-C8-C9 118°; C3 on C4 axial; C8 on C7 equatorial, 0.00
2: C2-C3-C4-C5 -63°; C6-C7-C8-C9 117°; C3 on C4 equatorial; C8 on C7 axial, 0.74
3: C2-C3-C4-C5 62°; C6-C7-C8-C9 116°; C3 on C4 equatorial; C8 on C7 axial, 0.86
4: C2-C3-C4-C5 63°; C6-C7-C8-C9 -63°; C3 on C4 equatorial; C8 on C7 axial, 0.87
5: C2-C3-C4-C5 -61°; C6-C7-C8-C9 -50°; C3 on C4 equatorial; C8 on C7 axial, 1.50